Bonds broken and formed, computed (isolated molecules, 298.15 K, bond dissociation enthalpies in kcal/mol, ±0.5 kcal/mol)

NC(=O)C1CCC(O)CC1 + Cl (hydrogen chloride) -> NCl + O=CC1CCC(O)CC1; broken N-C in NC(=O)C1CCC(O)CC1 98.5, Cl-H in Cl (hydrogen chloride) 103.0; formed N-Cl in NCl 61.3, C-H in O=CC1CCC(O)CC1 89.3; ΔH 201.5 - 150.6 = 50.9 kcal/mol